## Bond lengths and angles of O=C(O)CC(=O)CCCl, calculated (gas phase, atoms numbered as in the SMILES, hydrogens last)

bond	length (Å)
O1=C2	1.203
C2-O3	1.344
C2-C4	1.504
C4-C5	1.512
C5=O6	1.208
C5-C7	1.518
C7-C8	1.513
C8-Cl9	1.793

angle	value (degrees)
O1-C2-O3	123.1
O1-C2-C4	125.6
O3-C2-C4	111.3
C2-C4-C5	112.4
C4-C5-O6	120.9
C4-C5-C7	118.4
O6-C5-C7	120.7
C5-C7-C8	110.2
C7-C8-Cl9	110.2